**Enthalpies of isomers, computed (gas phase, 298.15 K)**

**C15H23N3O2S (±0.9 kcal/mol)**

isomer                                                           relative enthalpy (kcal/mol)
CC(C)[C@@H]1CC[C@@H](/C=N/O)CC[C@H]1C(=O)Cc1ncns1                43.3
CS(=O)(=O)[C@@H]1c2nnccc2N[C@H]1CCC1CCCCC1                       27.8
CC(C)(C)[C@@H]1SC[C@H]2[C@@H](O)[C@H](C(=O)Nc3ccn[nH]3)C[C@H]21  0.0
CCO[C@]1(C#Cc2nnns2)C[C@H](C[C@@H](O)C(C)(C)C)C1                 100.8

**C7H14N6O3 (±0.3 kcal/mol)**

isomer                               relative enthalpy (kcal/mol)
C=CN(O[C@@H](C)N)[C@@H](NN)Oc1ncno1  0.0
C=CN(O[C@@H](C)N)[C@H](NN)Oc1ncno1   0.4

**C13H16O3 (±0.3 kcal/mol)**

isomer                    relative enthalpy (kcal/mol)
C=C(COC)CO/C=C\Oc1ccccc1  0.0
C=C(COC)CO/C=C/Oc1ccccc1  0.7

**C11H14O3 (±0.2 kcal/mol)**

isomer                   relative enthalpy (kcal/mol)
COc1ccc(/C=C(/O)CCO)cc1  2.3
COc1ccc(/C=C(\O)CCO)cc1  0.0

**C9H10BrNO2 (±0.6 kcal/mol)**

isomer                 relative enthalpy (kcal/mol)
NCc1cccc(C(=O)OCBr)c1  5.2
O=C(CCO)Nc1cccc(Br)c1  0.0
O=C(CBr)Nc1cccc(CO)c1  2.0
COc1cccc(NC(=O)CBr)c1  7.5
NCCOC(=O)c1cccc(Br)c1  3.9
COc1cccc(C(=O)NCBr)c1  7.4

**C8H11FO2 (±0.2 kcal/mol)**

isomer                 relative enthalpy (kcal/mol)
O=C(/C=C(\O)C1CCC1)CF  0.0
O=C(/C=C(/O)C1CCC1)CF  10.4

**C8H15NO2 (±0.2 kcal/mol)**

isomer                     relative enthalpy (kcal/mol)
C1CNO[C@@H]2OCCC[C@@H]2C1  2.4
C1CNO[C@@H]2OCCC[C@H]2C1   0.0

**C9H16ClN4PS (±0.3 kcal/mol)**

isomer                                    relative enthalpy (kcal/mol)
C=CC[P@@](C)NCN1C[C@H](N)S[C@@]1(Cl)C#N   0.8
C=CC[P@@](C)NCN1C[C@@H](N)S[C@]1(Cl)C#N   0.0
C=CC[P@@](C)NCN1C[C@H](N)S[C@]1(Cl)C#N    3.1
C=CC[P@@](C)NCN1C[C@@H](N)S[C@@]1(Cl)C#N  3.0